# Calculated conformers (isolated molecules, atoms numbered as in the SMILES, hydrogens last, from a machine-learned potential, ±0.4 kJ/mol)

## COc1[nH]c(C#N)cc1C(C)(C)C

conformer,shape,ΔE (kJ/mol)
1,C1-O2-C3-N4 71°; C8-C9-C10-C11 -4°,0.0
2,C1-O2-C3-N4 0°; C8-C9-C10-C11 0°,0.4
3,C1-O2-C3-N4 1°; C8-C9-C10-C11 -180°,6.8

## CC(=O)NCN(C)/C=C\c1ccc(Cl)cc1

conformer,shape,ΔE (kJ/mol)
1,C1-C2-N4-C5 -179°; C2-N4-C5-N6 86°; N4-C5-N6-C7 -92°; C5-N6-C8-C9 20°; C8-C9-C10-C11 -129°,0.0
2,C1-C2-N4-C5 178°; C2-N4-C5-N6 89°; N4-C5-N6-C7 -90°; C5-N6-C8-C9 20°; C8-C9-C10-C11 -128°,0.2
3,C1-C2-N4-C5 -176°; C2-N4-C5-N6 94°; N4-C5-N6-C7 -77°; C5-N6-C8-C9 -148°; C8-C9-C10-C11 48°,4.9
4,C1-C2-N4-C5 174°; C2-N4-C5-N6 -91°; N4-C5-N6-C7 -78°; C5-N6-C8-C9 -151°; C8-C9-C10-C11 51°,7.9

## N#CCOCC(N)=O

conformer,shape,ΔE (kJ/mol)
1,C2-C3-O4-C5 -67°; C3-O4-C5-C6 180°; O4-C5-C6-N7 -5°; C5-C6-N7-H13 -179°,0.0
2,C2-C3-O4-C5 -70°; C3-O4-C5-C6 -82°; O4-C5-C6-N7 -14°; C5-C6-N7-H13 -12°,2.9
3,C2-C3-O4-C5 178°; C3-O4-C5-C6 178°; O4-C5-C6-N7 -2°; C5-C6-N7-H13 1°,3.4
4,C2-C3-O4-C5 63°; C3-O4-C5-C6 73°; O4-C5-C6-N7 169°; C5-C6-N7-H13 179°,6.3

## CC(C)(C/C=N/O)[C@H]1CC[C@H]1[N+](=O)[O-]

conformer,shape,ΔE (kJ/mol)
1,C1-C2-C4-C5 58°; C2-C4-C5-N6 105°; C5-N6-O7-H24 -177°; C1-C2-C8-C9 66°; C10-C11-N12-O13 -164°,0.0
2,C1-C2-C4-C5 -178°; C2-C4-C5-N6 -112°; C5-N6-O7-H24 178°; C1-C2-C8-C9 -54°; C10-C11-N12-O13 -164°,0.7
3,C1-C2-C4-C5 58°; C2-C4-C5-N6 111°; C5-N6-O7-H24 -179°; C1-C2-C8-C9 -54°; C10-C11-N12-O13 -164°,2.7
4,C1-C2-C4-C5 64°; C2-C4-C5-N6 -107°; C5-N6-O7-H24 178°; C1-C2-C8-C9 67°; C10-C11-N12-O13 -165°,3.4